## Calculated conformers (gas phase, atoms numbered as in the SMILES, hydrogens last, ±0.1 kcal/mol)

### NN[C@H]1C[C@@H](Cl)C[C@@H](CO)C1

conformer: shape | relative energy (kcal/mol)
1: H12-N1-N2-C3 -87°; N1-N2-C3-C4 73°; C7-C8-C9-O10 -175°; C8-C9-O10-H24 -179°; N2 on C3 equatorial; Cl6 on C5 equatorial; C9 on C8 equatorial | 0.00
2: H12-N1-N2-C3 -87°; N1-N2-C3-C4 73°; C7-C8-C9-O10 64°; C8-C9-O10-H24 -75°; N2 on C3 equatorial; Cl6 on C5 equatorial; C9 on C8 equatorial | 0.69
3: H12-N1-N2-C3 -154°; N1-N2-C3-C4 71°; C7-C8-C9-O10 -63°; C8-C9-O10-H24 177°; N2 on C3 equatorial; Cl6 on C5 equatorial; C9 on C8 equatorial | 0.76
4: H12-N1-N2-C3 89°; N1-N2-C3-C4 71°; C7-C8-C9-O10 -64°; C8-C9-O10-H24 71°; N2 on C3 equatorial; Cl6 on C5 equatorial; C9 on C8 equatorial | 0.81
5: H12-N1-N2-C3 -153°; N1-N2-C3-C4 72°; C7-C8-C9-O10 64°; C8-C9-O10-H24 -73°; N2 on C3 equatorial; Cl6 on C5 equatorial; C9 on C8 equatorial | 1.03

### NN[C@H]1C[C@H](Cn2cnnn2)N[C@H](Br)[C@H]1F

1: H17-N1-N2-C3 -147°; N1-N2-C3-C4 180°; C4-C5-C6-N7 -180°; C5-C6-N7-C8 124°; N2 on C3 equatorial; C6 on C5 axial; Br14 on C13 axial; F16 on C15 axial | 0.00
2: H17-N1-N2-C3 86°; N1-N2-C3-C4 67°; C4-C5-C6-N7 64°; C5-C6-N7-C8 86°; N2 on C3 equatorial; C6 on C5 axial; Br14 on C13 axial; F16 on C15 axial | 3.58
3: H17-N1-N2-C3 32°; N1-N2-C3-C4 75°; C4-C5-C6-N7 63°; C5-C6-N7-C8 -114°; N2 on C3 equatorial; C6 on C5 axial; Br14 on C13 axial; F16 on C15 axial | 5.18
4: H17-N1-N2-C3 -153°; N1-N2-C3-C4 69°; C4-C5-C6-N7 166°; C5-C6-N7-C8 60°; N2 on C3 axial; C6 on C5 equatorial; Br14 on C13 equatorial; F16 on C15 equatorial | 5.90
5: H17-N1-N2-C3 32°; N1-N2-C3-C4 75°; C4-C5-C6-N7 -66°; C5-C6-N7-C8 -92°; N2 on C3 axial; C6 on C5 equatorial; Br14 on C13 equatorial; F16 on C15 equatorial | 5.99

### NN[C@H]1C[C@H](Cn2cnnn2)N[C@@H](Br)[C@H]1F

1: H17-N1-N2-C3 -156°; N1-N2-C3-C4 81°; C4-C5-C6-N7 171°; C5-C6-N7-C8 -101°; N2 on C3 axial; C6 on C5 equatorial; Br14 on C13 axial; F16 on C15 equatorial; hydrogen bond N12-H···N11 2.27 Å | 0.00
2: H17-N1-N2-C3 -154°; N1-N2-C3-C4 79°; C4-C5-C6-N7 179°; C5-C6-N7-C8 102°; N2 on C3 axial; C6 on C5 equatorial; Br14 on C13 axial; F16 on C15 equatorial | 1.39
3: H17-N1-N2-C3 -151°; N1-N2-C3-C4 77°; C4-C5-C6-N7 65°; C5-C6-N7-C8 -100°; N2 on C3 axial; C6 on C5 equatorial; Br14 on C13 axial; F16 on C15 equatorial | 2.06
4: H17-N1-N2-C3 143°; N1-N2-C3-C4 58°; C4-C5-C6-N7 171°; C5-C6-N7-C8 -112°; N2 on C3 axial; C6 on C5 equatorial; Br14 on C13 axial; F16 on C15 equatorial; hydrogen bond N12-H···N11 2.21 Å | 2.75
5: H17-N1-N2-C3 71°; N1-N2-C3-C4 166°; C4-C5-C6-N7 173°; C5-C6-N7-C8 -102°; N2 on C3 axial; C6 on C5 equatorial; Br14 on C13 axial; F16 on C15 equatorial; hydrogen bond N12-H···N11 2.26 Å | 5.39